## Enthalpies of homolysis (computed, isolated molecules, 298.15 K, some bonds left out, from a machine-learned potential, ±2 kJ/mol)

### CC(CCS(C)(=O)=O)OP(=O)(O)O

| bond | radicals formed | enthalpy of homolysis (kJ/mol) |
| --- | --- | --- |
| C-C | [CH3] + CS(=O)(=O)CC[CH]OP(=O)(O)O | 378.6 |
| C-C | C[CH]OP(=O)(O)O + [CH2]CS(C)(=O)=O | 392.5 |
| C-C | [CH2]C(C)OP(=O)(O)O + [CH2]S(C)(=O)=O | 413.8 |
| C-S | [CH2]CC(C)OP(=O)(O)O + C[S](=O)=O | 320.5 |
| C-S | CC(CC[S](=O)=O)OP(=O)(O)O + [CH3] | 309.2 |
| C-O | C[CH]CCS(C)(=O)=O + [O]P(=O)(O)O | 419.4 |
| O-P | CC([O])CCS(C)(=O)=O + O=[P](O)O | 493.6 |
| O-P | CC(CCS(C)(=O)=O)O[P](=O)O + [OH] | 517.7 |
| C-H | [CH2]C(CCS(C)(=O)=O)OP(=O)(O)O + [H] | 433.7 |
| C-H | C[C](CCS(C)(=O)=O)OP(=O)(O)O + [H] | 405.1 |
| C-H | CC([CH]CS(C)(=O)=O)OP(=O)(O)O + [H] | 406.3 |
| C-H | CC(C[CH]S(C)(=O)=O)OP(=O)(O)O + [H] | 412.0 |
| C-H | [CH2]S(=O)(=O)CCC(C)OP(=O)(O)O + [H] | 440.4 |
| O-H | CC(CCS(C)(=O)=O)OP([O])(=O)O + [H] | 480.1 |

### CC(CCS(C)(=O)=O)O[N+](=O)[O-]

| bond | radicals formed | enthalpy of homolysis (kJ/mol) |
| --- | --- | --- |
| C-C | [CH2]C(C)O[N+](=O)[O-] + [CH2]S(C)(=O)=O | 391.6 |
| C-S | [CH2]CC(C)O[N+](=O)[O-] + C[S](=O)=O | 302.7 |
| C-S | CC(CC[S](=O)=O)O[N+](=O)[O-] + [CH3] | 302.1 |
| C-O | C[CH]CCS(C)(=O)=O + [O][N+](=O)[O-] | 354.8 |
| C-H | [CH2]C(CCS(C)(=O)=O)O[N+](=O)[O-] + [H] | 431.0 |
| C-H | CC([CH]CS(C)(=O)=O)O[N+](=O)[O-] + [H] | 409.8 |
| C-H | CC(C[CH]S(C)(=O)=O)O[N+](=O)[O-] + [H] | 421.4 |
| C-H | [CH2]S(=O)(=O)CCC(C)O[N+](=O)[O-] + [H] | 438.5 |
| N-O | CC([O])CCS(C)(=O)=O + O=[N+][O-] | 173.1 |

### CC(CCS(C)(=O)=O)S(C)(=O)=O

| bond | radicals formed | enthalpy of homolysis (kJ/mol) |
| --- | --- | --- |
| C-C | [CH3] + CS(=O)(=O)[CH]CCS(C)(=O)=O | 379.9 |
| C-C | C[CH]S(C)(=O)=O + [CH2]CS(C)(=O)=O | 376.6 |
| C-C | [CH2]C(C)S(C)(=O)=O + [CH2]S(C)(=O)=O | 388.8 |
| C-S | [CH2]CC(C)S(C)(=O)=O + C[S](=O)=O | 308.2 |
| C-S | CC(CC[S](=O)=O)S(C)(=O)=O + [CH3] | 303.4 |
| C-S | C[CH]CCS(C)(=O)=O + C[S](=O)=O | 304.5 |
| C-S | CC(CCS(C)(=O)=O)[S](=O)=O + [CH3] | 299.5 |
| C-H | [CH2]C(CCS(C)(=O)=O)S(C)(=O)=O + [H] | 424.8 |
| C-H | C[C](CCS(C)(=O)=O)S(C)(=O)=O + [H] | 409.9 |
| C-H | CC([CH]CS(C)(=O)=O)S(C)(=O)=O + [H] | 407.8 |
| C-H | CC(C[CH]S(C)(=O)=O)S(C)(=O)=O + [H] | 415.3 |
| C-H | [CH2]S(=O)(=O)CCC(C)S(C)(=O)=O + [H] | 436.6 |
| C-H | [CH2]S(=O)(=O)C(C)CCS(C)(=O)=O + [H] | 436.6 |